Calculated geometry (isolated molecules, Å, at the energy minimum)

**COCOC, C3H8O2**

13
C3H8O2
C -0.9672 -0.3131 0.0636
H 0.9435 0.5919 -1.5123
H 1.6721 -1.5969 1.4524
H -1.5679 -0.2805 0.9756
O -0.6075 1.0111 -0.1940
H -1.5428 -0.7271 -0.7676
H -0.6532 0.8264 -2.2562
O 0.1273 -1.1653 0.2225
C 0.8613 -0.8772 1.3994
C 0.0150 1.1608 -1.4574
H 1.2686 0.1340 1.3753
H 0.2248 -0.9820 2.2823
H 0.2261 2.2179 -1.5836

Rotational constants (GHz): 10.397, 3.299, 3.112

**COCOCC(C)(C)C, C7H16O2**

25
C7H16O2
H -1.6698 3.7159 0.6469
H 2.0043 -2.0524 -0.4863
H -0.5730 0.5923 -1.1063
H 1.7233 2.2346 -0.8649
C 1.1175 2.1689 0.0416
H -1.4404 -1.5874 -1.8797
H -1.3502 -2.2581 1.1595
H -0.7378 -0.6866 1.6889
H 1.6288 -1.4692 1.1380
O -0.0307 2.9179 -0.2226
H 1.6552 2.5780 0.9005
H -1.9994 -0.7761 0.4528
H -0.8371 -3.0889 -1.1770
H 0.1946 -2.1464 -2.2537
H 0.9926 -3.0243 0.5857
C -0.5568 -2.0756 -1.4659
C -0.0209 -1.3118 -0.2585
C 1.2280 -2.0043 0.2793
C 0.3223 0.0968 -0.7191
C -0.8702 3.0314 0.9116
H -0.3154 3.4339 1.7640
H 1.0665 0.0585 -1.5252
C -1.0913 -1.2518 0.8280
O 0.8516 0.8388 0.3701
H -1.2918 2.0658 1.1924

Rotational constants (GHz): 2.934, 0.840, 0.798

**COCOCC(F)(F)F, C4H7F3O2**

16
C4H7F3O2
O -1.3360 -0.6976 -0.9002
C 1.8363 -0.1808 1.5969
F 1.0332 -0.8894 2.3999
H -0.7882 0.8567 -2.1682
H -2.5003 0.8199 -1.6962
O 0.0339 0.7506 0.3080
C -1.1266 -0.0538 0.3127
H -1.9376 0.6395 0.5415
H 1.0865 -0.9560 -0.2375
H -1.8643 -0.3962 -2.8270
F 2.9918 -0.8475 1.4908
H 1.9452 0.5911 -0.3643
H -1.0580 -0.8373 1.0647
C -1.6346 0.2047 -1.9534
F 2.0884 0.9754 2.2072
C 1.2304 0.0207 0.2254

Rotational constants (GHz): 3.763, 0.781, 0.779

**COCOCC1CCC1, C7H14O2**

23
C7H14O2
H 0.5731 0.3355 -1.6091
H -0.2990 -2.7342 2.1985
H -0.0179 -2.0451 -1.4454
H -0.0078 -3.6980 0.7394
H 2.3327 3.3211 -0.2619
C 1.4597 2.8435 0.1716
H -1.7738 -1.1976 0.9009
O -0.6065 0.8864 -0.0051
C -0.7204 2.2232 -0.3897
C -0.2022 -1.3887 -0.5925
C -0.3429 0.0210 -1.1015
H 1.7275 1.8497 0.5322
C -0.1928 -2.6935 1.1173
H 1.8007 -2.0429 0.2452
H -1.1691 0.0915 -1.8198
O 0.4785 2.7748 -0.8466
C -1.3043 -1.9838 0.3126
H -2.0710 -2.5971 -0.1560
C 0.8162 -1.6799 0.5330
H 1.0997 3.4406 1.0142
H 0.9210 -0.8116 1.1816
H -1.0760 2.7529 0.4977
H -1.4252 2.3321 -1.2169

Rotational constants (GHz): 3.648, 0.803, 0.742

**COCOCCC(C)=O, C6H12O3**

21
C6H12O3
H 1.9987 -0.2647 -1.1618
H -2.1331 -1.7833 0.6556
H 0.5627 -1.7146 1.6618
H -1.2047 1.8712 1.8397
O -0.5625 1.2344 -1.8653
C 0.3433 -2.2558 0.7407
C -1.5410 -0.9526 0.2654
C 0.2875 1.4495 0.3515
H 1.2700 -2.5930 0.2850
C 0.3895 1.1137 -1.1261
O -1.4137 -0.0476 1.3226
H -2.0253 -0.4876 -0.5928
O -0.3065 -1.4253 -0.2039
C -1.1084 1.2841 0.9299
H 1.7295 0.5859 -2.7030
C 1.7424 0.6888 -1.6227
H 0.5828 2.5005 0.4379
H -0.2758 -3.1246 0.9793
H 2.4981 1.4156 -1.3219
H 1.0107 0.8704 0.9260
H -1.8440 1.6353 0.2024

Rotational constants (GHz): 2.062, 1.370, 1.063